Conformers, computed (gas phase, atoms numbered as in the SMILES, hydrogens last, ±0.4 kJ/mol)

C#C[C@@H]1C=C1[S@](C)=O

{"conformer": "1", "shape": "C4-C5-S6-C7 132°", "energy_above_the_lowest_kj_per_mol": 0.0}
{"conformer": "2", "shape": "C4-C5-S6-C7 -127°", "energy_above_the_lowest_kj_per_mol": 0.1}

C#C[C@@H]1C=C1c1ccc(OC)cc1

{"conformer": "1", "shape": "C4-C5-C6-C7 -175°; C8-C9-O10-C11 0°", "energy_above_the_lowest_kj_per_mol": 0.0}
{"conformer": "2", "shape": "C4-C5-C6-C7 -175°; C8-C9-O10-C11 -179°", "energy_above_the_lowest_kj_per_mol": 0.8}

C#CCC1=C[C@@H]1C(F)F

{"conformer": "1", "shape": "C2-C3-C4-C5 4°; C5-C6-C7-F8 -146°", "energy_above_the_lowest_kj_per_mol": 0.0}
{"conformer": "2", "shape": "C2-C3-C4-C5 121°; C5-C6-C7-F8 -158°", "energy_above_the_lowest_kj_per_mol": 2.1}
{"conformer": "3", "shape": "C2-C3-C4-C5 -119°; C5-C6-C7-F8 -148°", "energy_above_the_lowest_kj_per_mol": 3.2}
{"conformer": "4", "shape": "C2-C3-C4-C5 133°; C5-C6-C7-F8 93°", "energy_above_the_lowest_kj_per_mol": 4.9}